Calculated enthalpies of isomers (isolated molecules, 298.15 K)

**C10H10N2O3S (±3 kJ/mol)**

isomer: enthalpy above the lowest of these (kJ/mol)
C[S@@](=O)/N=C/C=C/c1ccc([N+](=O)[O-])cc1: 170
CSC[C@@](O)(C#N)c1ccc([N+](=O)[O-])cc1: 87
CS(=O)(=O)/C(Cc1ccc(C#N)cc1)=N/O: 0
C[S@@](=O)/C=C/C=N/c1ccc([N+](=O)[O-])cc1: 214

**C12H10F3NO2 (±1.2 kJ/mol)**

O=[N+]([O-])[C@@H]1C[C@@H]1/C=C\c1ccc(C(F)(F)F)cc1: 11
O=[N+]([O-])[C@@H]1C[C@H]1/C=C\c1ccc(C(F)(F)F)cc1: 6
O=[N+]([O-])[C@@H]1C[C@@H]1/C=C/c1ccc(C(F)(F)F)cc1: 4
O=[N+]([O-])[C@@H]1C[C@H]1/C=C/c1ccc(C(F)(F)F)cc1: 0

**C5H10ClFOS (±0.8 kJ/mol)**

C[S@@](=O)CC[C@@H](Cl)CF: 0
C[S@@](=O)CC[C@H](Cl)CF: 0

**C13H16F3N3O3 (±1.3 kJ/mol)**

CN(CO)c1cc(OC(F)(F)F)c2c(c1)[C@@H](C=O)[C@H](NN)C2: 3
CN(CO)c1cc(OC(F)(F)F)c2c(c1)[C@@H](C=O)[C@@H](NN)C2: 0

**C11H17NSi (±1 kJ/mol)**

CN(/C=C/[SiH3])CCc1ccccc1: 0
CN(/C=C\[SiH3])CCc1ccccc1: 17

**C13H16OS (±1 kJ/mol)**

O=C1CC[C@@H](S)C[C@H]1Cc1ccccc1: 0
O=C1CC[C@@H](S)C[C@@H]1Cc1ccccc1: 1

**C12H11NO2 (±1 kJ/mol)**

C#CC/C=N\OC(=O)Cc1ccccc1: 0
C#CC/C=N/OC(=O)Cc1ccccc1: 1

**C19H29N3OS (±1.4 kJ/mol)**

CN[C@@](C)(c1ccc2sncc2c1)[C@H]1CNCCO[C@@H]1C(C)(C)C: 5
CN[C@@](C)(c1ccc2sncc2c1)[C@H]1CNCCO[C@H]1C(C)(C)C: 43
CN[C@@](C)(c1ccc2sncc2c1)[C@@H]1CNCCO[C@@H]1C(C)(C)C: 34
CN[C@@](C)(c1ccc2sncc2c1)[C@@H]1CNCCO[C@H]1C(C)(C)C: 0